## Enthalpies of homolysis of CC(C)(CF)[N+](=O)[O-] (calculated, isolated molecules, 298.15 K, machine-learned potential, ±0.5 kcal/mol)

| bond | radicals formed | enthalpy of homolysis (kcal/mol) |
| --- | --- | --- |
| C-N | C[C](C)CF + O=[N+][O-] | 60.2 |
| C-C | C[C](C)[N+](=O)[O-] + [CH2]F | 84.2 |
| C-C | methyl radical, [CH3] + C[C](CF)[N+](=O)[O-] | 86.2 |
| C-H | CC(C)([CH]F)[N+](=O)[O-] + hydrogen atom, [H] | 100.1 |
| C-H | [CH2]C(C)(CF)[N+](=O)[O-] + hydrogen atom, [H] | 102.9 |
| C-F | [CH2]C(C)(C)[N+](=O)[O-] + fluorine atom, [F] | 112.3 |